Bonds broken and formed (calculated, isolated molecules, 298.15 K, bond dissociation enthalpies in kcal/mol, ±0.4 kcal/mol)

C#C[SiH2]CO + CCl → CO + C#C[SiH2]CCl; broken O-C in C#C[SiH2]CO 87.1, C-Cl in CCl 83.6; formed O-C in CO 91.8, C-Cl in C#C[SiH2]CCl 80.5; ΔH 170.7 - 172.3 = -1.6 kcal/mol